Effects of one substituent (computed, isolated molecules, 298.15 K, ±3 kJ/mol):

**Bond dissociation enthalpy**

substituent	molecule	product	bond dissociation enthalpy (kJ/mol)
acetyl	CC(=O)CNC(=O)CN(C)C	CC(=O)[CH]NC(=O)CN(C)C + [H]	339
methyl	CCNC(=O)CN(C)C	C[CH]NC(=O)CN(C)C + [H]	387
methylsulfonyl	CN(C)CC(=O)NCS(C)(=O)=O	CN(C)CC(=O)N[CH]S(C)(=O)=O + [H]	392
H	CNC(=O)CN(C)C	[CH2]NC(=O)CN(C)C + [H]	389
vinyl	C=CCNC(=O)CN(C)C	C=C[CH]NC(=O)CN(C)C + [H]	329
isopropyl	CC(C)CNC(=O)CN(C)C	CC(C)[CH]NC(=O)CN(C)C + [H]	391
fluoro	CN(C)CC(=O)NCF	CN(C)CC(=O)N[CH]F + [H]	413
tert-butyl	CN(C)CC(=O)NCC(C)(C)C	CN(C)CC(=O)N[CH]C(C)(C)C + [H]	394
methoxy	COCNC(=O)CN(C)C	CO[CH]NC(=O)CN(C)C + [H]	396
hydroxy	CN(C)CC(=O)NCO	CN(C)CC(=O)N[CH]O + [H]	386
amino	CN(C)CC(=O)NCN	CN(C)CC(=O)N[CH]N + [H]	390
carboxy	CN(C)CC(=O)NCC(=O)O	CN(C)CC(=O)N[CH]C(=O)O + [H]	356

**Deprotonation enthalpy**

substituent	molecule	product	deprotonation enthalpy (kJ/mol)
methyl	CC(=O)OCC(=O)Nc1cccc(C)c1	CC(=O)O[CH-]C(=O)Nc1cccc(C)c1	1518
mercapto	CC(=O)OCC(=O)Nc1cccc(S)c1	CC(=O)O[CH-]C(=O)Nc1cccc(S)c1	1503
methylthio	CSc1cccc(NC(=O)COC(C)=O)c1	CSc1cccc(NC(=O)[CH-]OC(C)=O)c1	1505
hydroxy	CC(=O)OCC(=O)Nc1cccc(O)c1	CC(=O)O[CH-]C(=O)Nc1cccc(O)c1	1507
cyclopropyl	CC(=O)OCC(=O)Nc1cccc(C2CC2)c1	CC(=O)O[CH-]C(=O)Nc1cccc(C2CC2)c1	1518
methoxycarbonyl	COC(=O)c1cccc(NC(=O)COC(C)=O)c1	COC(=O)c1cccc(NC(=O)[CH-]OC(C)=O)c1	1502
amino	CC(=O)OCC(=O)Nc1cccc(N)c1	CC(=O)O[CH-]C(=O)Nc1cccc(N)c1	1519
carboxy	CC(=O)OCC(=O)Nc1cccc(C(=O)O)c1	CC(=O)O[CH-]C(=O)Nc1cccc(C(=O)O)c1	1500
chloro	CC(=O)OCC(=O)Nc1cccc(Cl)c1	CC(=O)O[CH-]C(=O)Nc1cccc(Cl)c1	1499
H	CC(=O)OCC(=O)Nc1ccccc1	CC(=O)O[CH-]C(=O)Nc1ccccc1	1515
ethyl	CCc1cccc(NC(=O)COC(C)=O)c1	CCc1cccc(NC(=O)[CH-]OC(C)=O)c1	1516
vinyl	C=Cc1cccc(NC(=O)COC(C)=O)c1	C=Cc1cccc(NC(=O)[CH-]OC(C)=O)c1	1511

**Hydrolysis of the C(=O)-N bond with O**

substituent	molecule	product	reaction enthalpy (kJ/mol)
isopropyl	CC(C)c1cccc(NC(=O)CC=O)c1	CC(C)c1cccc(N)c1 + O=CCC(=O)O	22
ethyl	CCc1cccc(NC(=O)CC=O)c1	CCc1cccc(N)c1 + O=CCC(=O)O	21
acetyl	CC(=O)c1cccc(NC(=O)CC=O)c1	CC(=O)c1cccc(N)c1 + O=CCC(=O)O	19
tert-butyl	CC(C)(C)c1cccc(NC(=O)CC=O)c1	CC(C)(C)c1cccc(N)c1 + O=CCC(=O)O	22
methoxy	COc1cccc(NC(=O)CC=O)c1	COc1cccc(N)c1 + O=CCC(=O)O	22
mercapto	O=CCC(=O)Nc1cccc(S)c1	Nc1cccc(S)c1 + O=CCC(=O)O	20
H	O=CCC(=O)Nc1ccccc1	Nc1ccccc1 + O=CCC(=O)O	20
formyl	O=CCC(=O)Nc1cccc(C=O)c1	Nc1cccc(C=O)c1 + O=CCC(=O)O	18
ethynyl	C#Cc1cccc(NC(=O)CC=O)c1	C#Cc1cccc(N)c1 + O=CCC(=O)O	19
methylsulfonyl	CS(=O)(=O)c1cccc(NC(=O)CC=O)c1	CS(=O)(=O)c1cccc(N)c1 + O=CCC(=O)O	17
methyl	Cc1cccc(NC(=O)CC=O)c1	Cc1cccc(N)c1 + O=CCC(=O)O	20
acetoxy	CC(=O)Oc1cccc(NC(=O)CC=O)c1	CC(=O)Oc1cccc(N)c1 + O=CCC(=O)O	19